Calculated reaction enthalpies from bond strengths (isolated molecules, 298.15 K, bond dissociation enthalpies in kJ/mol, ±1.8 kJ/mol):

BCC1CC1 + water, O -> hydroxycyclopropane, OC1CC1 + BC
Broken: C-C in BCC1CC1 372.7, O-H in water, O 496.4
Formed: C-O in hydroxycyclopropane, OC1CC1 429.6, C-H in BC 395.8
ΔH = 869.1 - 825.4 = 43.7 kJ/mol